Geometry, calculated (gas phase, Å, at the energy minimum):

**CCC[C@H](Cl)c1ccc(OC)cc1, C11H15ClO**

28
CCC[C@H](Cl)c1ccc(OC)cc1
C -1.66 0.74 -4.33
H -1.87 1.44 -5.13
C 1.12 -0.46 2.34
C 1.31 -1.28 1.07
H -0.11 0.07 4.77
O -0.68 1.36 -3.52
C -0.53 0.61 3.91
C -0.24 0.66 -2.44
C 0.80 -0.62 -0.17
H 1.12 2.24 -2.00
H 1.66 0.48 2.24
H 2.05 1.12 0.00
C 1.27 0.64 -0.57
C -0.72 -0.60 -2.07
H -2.58 0.56 -3.76
H -0.80 0.36 1.79
C 0.76 1.27 -1.68
H 1.57 -1.01 3.17
H -0.02 1.57 3.85
H 0.83 -2.25 1.18
H -0.56 -2.19 -0.66
C -0.19 -1.22 -0.94
H -1.58 0.80 4.12
H -1.30 -0.19 -4.75
C -0.35 -0.19 2.63
H -0.89 -1.14 2.70
H -1.48 -1.10 -2.64
Cl 3.07 -1.66 0.89

Rotational constants (GHz): 1.046, 0.362, 0.306

**CCC[C@H](Cl)c1ccncc1, C9H12ClN**

23
CCC[C@H](Cl)c1ccncc1
C -2.10 1.90 -0.97
C -0.52 -0.81 1.14
H 1.36 0.10 -0.67
C -0.96 2.92 0.72
H 3.33 -1.15 -1.52
N -1.72 3.04 -0.38
C -1.77 0.64 -0.51
H 1.85 -1.87 -2.14
H -2.13 -0.24 -1.03
H 2.19 -0.68 0.66
C 2.42 -1.68 -1.24
C -0.97 0.53 0.63
H 0.04 -0.68 2.06
H -0.66 3.84 1.19
H -2.72 2.02 -1.85
H 0.04 1.67 2.15
C 0.31 -1.59 0.13
H 2.71 -2.64 -0.81
C 1.60 -0.87 -0.24
H -0.29 -1.77 -0.76
C -0.57 1.70 1.25
Cl -1.96 -1.79 1.61
H 0.54 -2.57 0.56

Rotational constants (GHz): 1.116, 0.690, 0.509

**CCC[C@H]([SiH3])Cl, C4H11ClSi**

17
CCC[C@H]([SiH3])Cl
Si 1.60 0.01 2.29
C 0.08 -0.21 -0.13
H 1.30 -1.38 2.67
H -0.71 1.36 -1.36
H -1.76 -0.13 -3.07
H -1.93 0.35 -0.62
Cl -1.30 0.56 2.11
C -1.02 -0.52 -2.37
H -0.16 -1.24 0.14
H 0.37 1.67 0.89
H 1.67 0.87 3.48
C -0.95 0.32 -1.11
H 2.88 0.06 1.56
C 0.23 0.61 1.14
H -1.30 -1.55 -2.13
H 1.06 -0.23 -0.62
H -0.06 -0.55 -2.88

Rotational constants (GHz): 3.142, 1.223, 0.931